Bond lengths and angles, calculated (isolated molecules, atoms numbered as in the SMILES, hydrogens last):

**O=C(O)c1ccc(-c2ccc(Cl)cc2)s1**

bond: length (Å)
O1=C2: 1.206
C2-O3: 1.349
C2-C4: 1.462
C4:C5: 1.372
C5:C6: 1.411
C6:C7: 1.377
C7-C8: 1.465
C8:C9: 1.398
C9:C10: 1.387
C10:C11: 1.389
C11-Cl12: 1.729
C11:C13: 1.388
C13:C14: 1.388
C7:S15: 1.719
S15:C4: 1.715
C14:C8: 1.397

angle: value (degrees)
O1-C2-O3: 123.0
O1-C2-C4: 124.8
O3-C2-C4: 112.2
C2-C4-C5: 128.8
C2-C4-S15: 119.2
C5-C4-S15: 111.9
C4-C5-C6: 112.2
C5-C6-C7: 112.8
C6-C7-C8: 127.6
C6-C7-S15: 111.3
C8-C7-S15: 121.1
C7-C8-C9: 120.1
C7-C8-C14: 121.3
C9-C8-C14: 118.6

**O=C(O)c1ccc(-c2ccc(F)cc2)s1**

bond: length (Å)
O1=C2: 1.206
C2-O3: 1.349
C2-C4: 1.462
C4:C5: 1.372
C5:C6: 1.411
C6:C7: 1.377
C7-C8: 1.466
C8:C9: 1.398
C9:C10: 1.388
C10:C11: 1.383
C11-F12: 1.341
C11:C13: 1.383
C13:C14: 1.388
C7:S15: 1.718
S15:C4: 1.715
C14:C8: 1.398

angle: value (degrees)
O1-C2-O3: 123.0
O1-C2-C4: 124.8
O3-C2-C4: 112.2
C2-C4-C5: 128.9
C2-C4-S15: 119.3
C5-C4-S15: 111.9
C4-C5-C6: 112.3
C5-C6-C7: 112.8
C6-C7-C8: 127.7
C6-C7-S15: 111.3
C8-C7-S15: 121.0
C7-C8-C9: 120.1
C7-C8-C14: 121.1
C9-C8-C14: 118.7

**O=C(O)c1ccc(C(=O)O)s1**

bond: length (Å)
O1=C2: 1.203
C2-O3: 1.348
C2-C4: 1.470
C4:C5: 1.375
C5:C6: 1.408
C6:C7: 1.375
C7-C8: 1.470
C8=O9: 1.203
C8-O10: 1.348
C7:S11: 1.712
S11:C4: 1.712

angle: value (degrees)
O1-C2-O3: 123.4
O1-C2-C4: 124.3
O3-C2-C4: 112.2
C2-C4-C5: 124.8
C2-C4-S11: 122.8
C5-C4-S11: 112.5
C4-C5-C6: 112.1
C5-C6-C7: 112.1
C6-C7-C8: 124.7
C6-C7-S11: 112.4
C8-C7-S11: 122.8
C7-C8-O9: 124.3
C7-C8-O10: 112.2
O9-C8-O10: 123.4

**O=C(O)c1ccc(CCO)s1**

bond: length (Å)
O1=C2: 1.206
C2-O3: 1.349
C2-C4: 1.463
C4:C5: 1.371
C5:C6: 1.416
C6:C7: 1.374
C7-C8: 1.496
C8-C9: 1.528
C9-O10: 1.413
C7:S11: 1.716
S11:C4: 1.717

angle: value (degrees)
O1-C2-O3: 123.0
O1-C2-C4: 124.8
O3-C2-C4: 112.2
C2-C4-C5: 128.9
C2-C4-S11: 119.3
C5-C4-S11: 111.8
C4-C5-C6: 112.2
C5-C6-C7: 112.9
C6-C7-C8: 127.5
C6-C7-S11: 111.3
C8-C7-S11: 121.1
C7-C8-C9: 111.6
C8-C9-O10: 112.2
C7-S11-C4: 91.9

**O=Cc1ccc(C=O)s1**

bond: length (Å)
O1=C2: 1.210
C2-C3: 1.464
C3:C4: 1.377
C4:C5: 1.410
C5:C6: 1.377
C6-C7: 1.464
C7=O8: 1.210
C6:S9: 1.714
S9:C3: 1.714

angle: value (degrees)
O1-C2-C3: 123.9
C2-C3-C4: 126.2
C2-C3-S9: 121.1
C4-C3-S9: 112.7
C3-C4-C5: 111.9
C4-C5-C6: 111.9
C5-C6-C7: 126.2
C5-C6-S9: 112.7
C7-C6-S9: 121.1
C6-C7-O8: 123.9
C6-S9-C3: 90.7